Electron affinities of radicals, calculated (gas phase, 298.15 K, ±0.5 kcal/mol)

radical	anion	electron affinity (kcal/mol)
[CH2]C(=O)c1ccc(C(C)=O)nc1	[CH2-]C(=O)c1ccc(C(C)=O)nc1	58.3
[CH2]C(=O)c1ccc(C(C)=O)cn1	[CH2-]C(=O)c1ccc(C(C)=O)cn1	53.2
[CH2]C(=O)c1ccc(C(C)C)cn1	[CH2-]C(=O)c1ccc(C(C)C)cn1	45.6
[CH2]C(=O)c1ccc(C(C)C)nc1	[CH2-]C(=O)c1ccc(C(C)C)nc1	51.5
[CH2]C(=O)c1ccc(C(N)=O)cn1	[CH2-]C(=O)c1ccc(C(N)=O)cn1	52.4
CC(=O)c1ccc(C([NH])=O)cn1	CC(=O)c1ccc(C([NH-])=O)cn1	80.6
[CH2]C(=O)c1ccc(C(N)=O)nc1	[CH2-]C(=O)c1ccc(C(N)=O)nc1	58.0
CC(=O)c1ccc(C([NH])=O)nc1	CC(=O)c1ccc(C([NH-])=O)nc1	73.7